Effects of one substituent (calculated, gas phase)

**Length of the C-C bond**

substituent: molecule, length of the C-C bond (Å)
fluoro: C=CC=C=CCF, 1.495
H: C=CC=C=CC, 1.503
aminomethyl: C=CC=C=CCCN, 1.505
tert-butyl: C=CC=C=CCC(C)(C)C, 1.505
acetamido: C=CC=C=CCNC(C)=O, 1.508
isopropenyl: C=CC=C=CCC(=C)C, 1.510
4-nitrophenyl: C=CC=C=CCc1ccc([N+](=O)[O-])cc1, 1.515

**Length of the N-S bond**

substituent: molecule, length of the N-S bond (Å)
amino: CSCS(=O)(=O)NCN, 1.618
dimethylamino: CSCS(=O)(=O)NCN(C)C, 1.619
methylthio: CSCNS(=O)(=O)CSC, 1.625
ethyl: CCCNS(=O)(=O)CSC, 1.625
methyl: CCNS(=O)(=O)CSC, 1.626
tert-butyl: CSCS(=O)(=O)NCC(C)(C)C, 1.626
benzyl: CSCS(=O)(=O)NCCc1ccccc1, 1.626
aminomethyl: CSCS(=O)(=O)NCCN, 1.627
methylsulfonyl: CSCS(=O)(=O)NCS(C)(=O)=O, 1.631
carbamoyl: CSCS(=O)(=O)NCC(N)=O, 1.631
acetoxy: CSCS(=O)(=O)NCOC(C)=O, 1.631
hydroxy: CSCS(=O)(=O)NCO, 1.634
methoxy: COCNS(=O)(=O)CSC, 1.638
mercapto: CSCS(=O)(=O)NCS, 1.638
acetamido: CSCS(=O)(=O)NCNC(C)=O, 1.641
cyano: CSCS(=O)(=O)NCC#N, 1.642
fluoro: CSCS(=O)(=O)NCF, 1.642
bromo: CSCS(=O)(=O)NCBr, 1.643
methoxycarbonyl: COC(=O)CNS(=O)(=O)CSC, 1.644
nitro: CSCS(=O)(=O)NC[N+](=O)[O-], 1.653

**Length of the N:O bond**

substituent: molecule, length of the N:O bond (Å)
formyl: NCc1cc(C=O)on1, 1.385
cyano: N#Cc1cc(CN)no1, 1.387
carbamoyl: NCc1cc(C(N)=O)on1, 1.392
trifluoromethyl: NCc1cc(C(F)(F)F)on1, 1.392
H: NCc1ccon1, 1.393
phenyl: NCc1cc(-c2ccccc2)on1, 1.393
nitro: NCc1cc([N+](=O)[O-])on1, 1.393
vinyl: C=Cc1cc(CN)no1, 1.394
hydroxymethyl: NCc1cc(CO)on1, 1.395
aminomethyl: NCc1cc(CN)on1, 1.395
ethyl: CCc1cc(CN)no1, 1.395
tert-butyl: CC(C)(C)c1cc(CN)no1, 1.395
benzyl: NCc1cc(Cc2ccccc2)on1, 1.397
chloro: NCc1cc(Cl)on1, 1.400
bromo: NCc1cc(Br)on1, 1.401
methylthio: CSc1cc(CN)no1, 1.404
acetoxy: CC(=O)Oc1cc(CN)no1, 1.405
methoxy: COc1cc(CN)no1, 1.409
amino: NCc1cc(N)on1, 1.412
dimethylamino: CN(C)c1cc(CN)no1, 1.412